Enthalpies of isomers, computed (isolated molecules, 298.15 K)

**C10H18N2O4S (±0.3 kcal/mol)**

{"isomer": "CC(=O)N[C@@]1(C(N)=O)CCCC[C@H]1S(C)(=O)=O", "relative_enthalpy_kcal_per_mol": 0.0}
{"isomer": "CC(=O)N[C@@]1(C(N)=O)CCCC[C@@H]1S(C)(=O)=O", "relative_enthalpy_kcal_per_mol": 1.9}

**C7H8OS2 (±0.5 kcal/mol)**

{"isomer": "CSC(=O)Cc1cccs1", "relative_enthalpy_kcal_per_mol": 0.0}
{"isomer": "O=C[C@@H](CS)c1cccs1", "relative_enthalpy_kcal_per_mol": 10.3}
{"isomer": "O=CCSCc1cccs1", "relative_enthalpy_kcal_per_mol": 12.7}
{"isomer": "C=Cc1ccc([S@@](C)=O)s1", "relative_enthalpy_kcal_per_mol": 34.2}

**C10H11N (±0.2 kcal/mol)**

{"isomer": "c1cnc2c(c1)C[C@@H]1CC[C@H]21", "relative_enthalpy_kcal_per_mol": 0.0}
{"isomer": "c1cnc2c(c1)C[C@@H]1CC[C@@H]21", "relative_enthalpy_kcal_per_mol": 24.8}